Calculated enthalpies of homolysis (gas phase, 298.15 K, machine-learned potential, ±1.9 kJ/mol)

COCSC(=O)CN:

bond: radicals formed | enthalpy of homolysis (kJ/mol)
N-H: COCSC(=O)C[NH] + [H] (hydrogen atom) | 422.1
C-H: [CH2]OCSC(=O)CN + [H] (hydrogen atom) | 406.8
C-H: CO[CH]SC(=O)CN + [H] (hydrogen atom) | 397.5
C-O: [CH3] (methyl radical) + NCC(=O)SC[O] | 355.3
C-N: [CH2]C(=O)SCOC + [NH2] (amino radical) | 339.4
C-O: C[O] (methoxy radical) + [CH2]SC(=O)CN | 335.1
C-H: COCSC(=O)[CH]N + [H] (hydrogen atom) | 325.2
C-C: COCS[C]=O + [CH2]N | 316.0
C-S: COC[S] + NC[C]=O | 311.2
C-S: [CH2]OC + NCC(=O)[S] | 306.4

O=C1CCC(Br)O1:

C-H: O=C1CC[C](Br)O1 + [H] (hydrogen atom) | 411.4
C-H: O=C1C[CH]C(Br)O1 + [H] (hydrogen atom) | 408.2
C-H: O=C1[CH]CC(Br)O1 + [H] (hydrogen atom) | 401.7
C-Br: O=C1CC[CH]O1 + [Br] (bromine atom) | 287.8

O=C1OCC1CO:

O-H: [O]CC1COC1=O + [H] (hydrogen atom) | 447.4
C-H: O=C1O[CH]C1CO + [H] (hydrogen atom) | 428.2
C-H: O=C1OC[C]1CO + [H] (hydrogen atom) | 416.0
C-H: O=C1OCC1[CH]O + [H] (hydrogen atom) | 399.8
C-O: [CH2]C1COC1=O + [OH] (hydroxyl radical) | 396.5
C-C: O=C1[CH]CO1 + [CH2]O | 366.6

C#Cc1ccnc(F)n1:

C-H: [C]#Cc1ccnc(F)n1 + [H] (hydrogen atom) | 561.3
C-C: [C]#C + Fc1n[c]ccn1 | 556.5
C-F: C#Cc1ccn[c]n1 + [F] (fluorine atom) | 540.7
C-H: C#Cc1[c]cnc(F)n1 + [H] (hydrogen atom) | 488.8
C-H: C#Cc1c[c]nc(F)n1 + [H] (hydrogen atom) | 453.9

C1=C(C2CO2)CCC1:

C-H: [C]1=C(C2CO2)CCC1 + [H] (hydrogen atom) | 480.9
C-C: [C]1=CCCC1 + [CH]1CO1 | 465.4
C-H: [CH]1OC1C1=CCCC1 + [H] (hydrogen atom) | 434.1
C-H: [CH]1CC=C(C2CO2)C1 + [H] (hydrogen atom) | 404.8
C-H: C1=C([C]2CO2)CCC1 + [H] (hydrogen atom) | 392.9
C-H: [CH]1CCC=C1C1CO1 + [H] (hydrogen atom) | 354.7
C-H: [CH]1C=C(C2CO2)CC1 + [H] (hydrogen atom) | 350.3

CC(=O)CCC(C)=S:

C-H: [CH2]C(=O)CCC(C)=S + [H] (hydrogen atom) | 405.0
C-H: CC(=O)[CH]CC(C)=S + [H] (hydrogen atom) | 392.4
C-C: C[C]=O (acetyl radical) + [CH2]CC(C)=S | 360.8
C-C: [CH2]CC(C)=O + C[C]=S | 360.5
C-C: [CH3] (methyl radical) + CC(=S)CC[C]=O | 360.4
C-C: CC(=O)CC[C]=S + [CH3] (methyl radical) | 359.8
C-H: [CH2]C(=S)CCC(C)=O + [H] (hydrogen atom) | 355.3
C-H: CC(=O)C[CH]C(C)=S + [H] (hydrogen atom) | 347.3
C-C: [CH2]C(C)=O + [CH2]C(C)=S | 286.7